# Computed bond strengths (isolated molecules, 298.15 K, some bonds left out, from a machine-learned potential, ±0.02 eV)

## OOCCC1CO1

| bond | radicals formed | bond dissociation enthalpy (eV) |
| --- | --- | --- |
| O-O | hydroxyl radical, [OH] + [O]CCC1CO1 | 2.002 |
| C-O | [O]O + [CH2]CC1CO1 | 3.146 |
| C-C | [CH2]COO + [CH]1CO1 | 4.295 |
| O-H | [O]OCCC1CO1 + hydrogen atom, [H] | 3.784 |
| C-H | OOC[CH]C1CO1 + hydrogen atom, [H] | 4.314 |
| C-H | OOCC[C]1CO1 + hydrogen atom, [H] | 4.503 |
| C-H | OOCCC1[CH]O1 + hydrogen atom, [H] | 4.523 |

## C=Cc1cc(S)n[nH]1

| bond | radicals formed | bond dissociation enthalpy (eV) |
| --- | --- | --- |
| C-C | vinyl radical, [CH]=C + Sc1c[c][nH]n1 | 5.363 |
| C-S | C=Cc1c[c]n[nH]1 + sulfanyl radical, [SH] | 4.002 |
| C-H | [CH]=Cc1cc(S)n[nH]1 + hydrogen atom, [H] | 4.812 |
| C-H | C=[C]c1cc(S)n[nH]1 + hydrogen atom, [H] | 4.545 |
| C-H | C=Cc1[c]c(S)n[nH]1 + hydrogen atom, [H] | 5.255 |
| S-H | C=Cc1cc([S])n[nH]1 + hydrogen atom, [H] | 3.498 |
| N-H | C=CC1=CC(S)=N[N]1 + hydrogen atom, [H] | 4.084 |

## CC(=N)OCC1CCC1

| bond | radicals formed | bond dissociation enthalpy (eV) |
| --- | --- | --- |
| C-C | methyl radical, [CH3] + N=[C]OCC1CCC1 | 4.111 |
| C-O | C[C]=N + [O]CC1CCC1 | 4.227 |
| C-O | CC(=N)[O] + [CH2]C1CCC1 | 3.440 |
| C-C | [CH2]OC(C)=N + [CH]1CCC1 | 3.909 |
| C-H | [CH2]C(=N)OCC1CCC1 + hydrogen atom, [H] | 4.172 |
| N-H | CC(=[N])OCC1CCC1 + hydrogen atom, [H] | 4.247 |
| C-H | CC(=N)O[CH]C1CCC1 + hydrogen atom, [H] | 4.184 |
| C-H | CC(=N)OC[C]1CCC1 + hydrogen atom, [H] | 4.303 |
| C-H | CC(=N)OCC1[CH]CC1 + hydrogen atom, [H] | 4.365 |
| C-H | CC(=N)OCC1C[CH]C1 + hydrogen atom, [H] | 4.326 |

## CC(C)PCC(C)(C)C

| bond | radicals formed | bond dissociation enthalpy (eV) |
| --- | --- | --- |
| C-C | methyl radical, [CH3] + C[CH]PCC(C)(C)C | 3.640 |
| C-P | isopropyl radical, C[CH]C + CC(C)(C)C[PH] | 2.980 |
| C-P | CC(C)[PH] + [CH2]C(C)(C)C | 3.114 |
| C-C | [CH2]PC(C)C + tert-butyl radical, C[C](C)C | 3.520 |
| C-C | C[C](C)CPC(C)C + methyl radical, [CH3] | 3.667 |
| C-H | [CH2]C(C)PCC(C)(C)C + hydrogen atom, [H] | 4.340 |
| C-H | C[C](C)PCC(C)(C)C + hydrogen atom, [H] | 4.057 |
| P-H | CC(C)[P]CC(C)(C)C + hydrogen atom, [H] | 3.494 |
| C-H | CC(C)P[CH]C(C)(C)C + hydrogen atom, [H] | 4.140 |
| C-H | [CH2]C(C)(C)CPC(C)C + hydrogen atom, [H] | 4.440 |

## O=C(CBr)OCO

| bond | radicals formed | bond dissociation enthalpy (eV) |
| --- | --- | --- |
| C-C | O=[C]OCO + [CH2]Br | 3.899 |
| C-Br | [CH2]C(=O)OCO + bromine atom, [Br] | 2.712 |
| C-O | O=[C]CBr + [O]CO | 4.191 |
| C-O | [O]C(=O)CBr + [CH2]O | 4.051 |
| C-O | [CH2]OC(=O)CBr + hydroxyl radical, [OH] | 4.369 |
| C-H | O=C([CH]Br)OCO + hydrogen atom, [H] | 4.026 |
| C-H | O=C(CBr)O[CH]O + hydrogen atom, [H] | 4.272 |
| O-H | [O]COC(=O)CBr + hydrogen atom, [H] | 4.662 |

## CC(=O)N(C)CC(=O)O

| bond | radicals formed | bond dissociation enthalpy (eV) |
| --- | --- | --- |
| C-C | methyl radical, [CH3] + CN([C]=O)CC(=O)O | 3.806 |
| C-N | acetyl radical, C[C]=O + C[N]CC(=O)O | 3.927 |
| C-N | CC(=O)[N]CC(=O)O + methyl radical, [CH3] | 3.899 |
| C-N | C[N]C(C)=O + [CH2]C(=O)O | 3.706 |
| C-C | [CH2]N(C)C(C)=O + O=[C]O | 3.647 |
| C-O | CC(=O)N(C)C[C]=O + hydroxyl radical, [OH] | 4.741 |
| C-H | [CH2]C(=O)N(C)CC(=O)O + hydrogen atom, [H] | 4.287 |
| C-H | [CH2]N(CC(=O)O)C(C)=O + hydrogen atom, [H] | 4.054 |
| C-H | CC(=O)N(C)[CH]C(=O)O + hydrogen atom, [H] | 3.782 |

## NCCC=CO

| bond | radicals formed | bond dissociation enthalpy (eV) |
| --- | --- | --- |
| C-N | amino radical, [NH2] + [CH2]CC=CO | 3.898 |
| C-C | [CH2]N + [CH2]C=CO | 3.063 |
| C-C | [CH2]CN + [CH]=CO | 4.626 |
| C-O | [CH]=CCCN + hydroxyl radical, [OH] | 4.911 |
| N-H | [NH]CCC=CO + hydrogen atom, [H] | 4.339 |
| C-H | N[CH]CC=CO + hydrogen atom, [H] | 4.084 |
| C-H | NC[CH]C=CO + hydrogen atom, [H] | 3.595 |
| C-H | NCC[C]=CO + hydrogen atom, [H] | 4.780 |
| C-H | NCCC=[C]O + hydrogen atom, [H] | 4.712 |
| O-H | NCCC=C[O] + hydrogen atom, [H] | 3.739 |

## C=CCOC(=O)C(O)O

| bond | radicals formed | bond dissociation enthalpy (eV) |
| --- | --- | --- |
| C-C | vinyl radical, [CH]=C + [CH2]OC(=O)C(O)O | 4.317 |
| C-O | C=CC[O] + O=[C]C(O)O | 4.379 |
| C-C | C=CCO[C]=O + O[CH]O | 3.899 |
| C-O | C=CCOC(=O)[CH]O + hydroxyl radical, [OH] | 3.651 |
| C-H | [CH]=CCOC(=O)C(O)O + hydrogen atom, [H] | 4.856 |
| C-H | C=[C]COC(=O)C(O)O + hydrogen atom, [H] | 4.772 |
| C-H | C=C[CH]OC(=O)C(O)O + hydrogen atom, [H] | 3.647 |
| C-H | C=CCOC(=O)[C](O)O + hydrogen atom, [H] | 3.551 |
| O-H | C=CCOC(=O)C([O])O + hydrogen atom, [H] | 4.606 |